Computed positions (Å), a relaxed molecule. Atoms in the order of the SMILES, hydrogens last

S[C@H]1CC[C@H](Oc2ccccc2)CC1

atom	x (Å)	y (Å)	z (Å)
S1	-3.724	-2.545	-2.041
C2	-2.265	-2.133	-1.040
C3	-0.971	-2.208	-1.843
C4	0.239	-1.902	-0.963
C5	0.093	-0.545	-0.303
O6	1.250	-0.356	0.505
C7	1.593	0.909	0.875
C8	2.747	1.010	1.656
C9	3.200	2.251	2.070
C10	2.511	3.410	1.719
C11	1.363	3.305	0.948
C12	0.895	2.063	0.522
C13	-1.182	-0.488	0.523
C14	-2.401	-0.781	-0.351
H15	-3.603	-1.521	-2.895
H16	-2.254	-2.919	-0.278
H17	-0.873	-3.191	-2.302
H18	-1.027	-1.480	-2.659
H19	0.334	-2.658	-0.180
H20	1.157	-1.925	-1.550
H21	0.069	0.221	-1.086
H22	3.272	0.103	1.918
H23	4.099	2.315	2.668
H24	2.864	4.377	2.044
H25	0.814	4.194	0.670
H26	-0.003	2.015	-0.074
H27	-1.286	0.482	1.009
H28	-1.101	-1.237	1.315
H29	-2.500	-0.008	-1.119
H30	-3.314	-0.755	0.242

Bonds of each atom but hydrogen, with their lengths:
S1: C2 1.817, H15 1.339
C2: S1 1.817, C3 1.525, C14 1.524, H16 1.095
C3: C2 1.525, C4 1.527, H17 1.089, H18 1.095
C4: C3 1.527, C5 1.516, H19 1.093, H20 1.090
C5: C4 1.516, O6 1.424, C13 1.520, H21 1.096
O6: C5 1.424, C7 1.362
C7: O6 1.362, C8 1.397, C12 1.394
C8: C7 1.397, C9 1.384, H22 1.080
C9: C8 1.384, C10 1.393, H23 1.082
C10: C9 1.393, C11 1.387, H24 1.080
C11: C10 1.387, C12 1.394, H25 1.081
C12: C7 1.394, C11 1.394, H26 1.079
C13: C5 1.520, C14 1.528, H27 1.090, H28 1.093
C14: C2 1.524, C13 1.528, H29 1.094, H30 1.089

Aromatic bonds: C7:C8, C7:C12, C8:C9, C9:C10, C10:C11, C11:C12

C5 [C@H]: H21, O6, C13 anticlockwise seen from C4